Computed heats of reaction (isolated molecules, 298.15 K, machine-learned potential, ±4 kJ/mol)

{"reaction": "FC(F)(F)c1ccc2ccc(C3CC3)cc2n1 + hydrogen ([H][H]) = CC(C)c1ccc2ccc(C(F)(F)F)nc2c1", "type": "opening of the three-membered ring with hydrogen", "reaction_enthalpy_kj_per_mol": -153.1}
{"reaction": "FC(F)(F)c1ccc2ccc(C3CC3)cc2n1 + methane (C) = Cc1ccc2ccc(C3CC3)cc2n1 + fluoroform (FC(F)F)", "type": "exchange of groups with methane", "reaction_enthalpy_kj_per_mol": 8.4}
{"reaction": "CC(C)CC(=O)OCCN + chlorine (ClCl) = CC(C)C(Cl)C(=O)OCCN + hydrogen chloride (Cl)", "type": "chlorination of a saturated carbon", "reaction_enthalpy_kj_per_mol": -112.9}
{"reaction": "CC(C)CC(=O)OCCN + methane (C) = ethane (CC) + CCCC(=O)OCCN", "type": "exchange of groups with methane", "reaction_enthalpy_kj_per_mol": 18.8}
{"reaction": "CC(=O)OC1CCN(C(F)(F)F)C(=O)C1 + water (O) = acetic acid (CC(=O)O) + O=C1CC(O)CCN1C(F)(F)F", "type": "hydrolysis of the C(=O)-O bond", "reaction_enthalpy_kj_per_mol": 14.6}
{"reaction": "CC(=O)OC1CCN(C(F)(F)F)C(=O)C1 + chlorine (ClCl) = CC(=O)OC1CCN(C(F)(F)F)C(=O)C1Cl + hydrogen chloride (Cl)", "type": "chlorination of a saturated carbon", "reaction_enthalpy_kj_per_mol": -105.7}